## Conformers of CNc1ccc(C)c(CC[C@@H]2CCC[C@H](CN)[C@H]2O)c1N (calculated, gas phase, atoms numbered as in the SMILES, hydrogens last, ±0.4 kJ/mol)

conformer  shape                                                                                                                                                                                                    relative energy (kJ/mol)
1          C1-N2-C3-C4 -8°; C6-C8-C9-C10 -95°; C8-C9-C10-C11 -176°; C9-C10-C11-C12 -68°; C14-C15-C16-N17 -83°; C10 on C11 equatorial; C16 on C15 equatorial; O19 on C18 equatorial                                  0.00
2          C1-N2-C3-C4 102°; C6-C8-C9-C10 77°; C8-C9-C10-C11 59°; C9-C10-C11-C12 -84°; C14-C15-C16-N17 171°; C10 on C11 equatorial; C16 on C15 equatorial; O19 on C18 equatorial; hydrogen bond O19-H···N17 1.90 Å  0.70
3          C1-N2-C3-C4 5°; C6-C8-C9-C10 69°; C8-C9-C10-C11 70°; C9-C10-C11-C12 67°; C14-C15-C16-N17 -69°; C10 on C11 equatorial; C16 on C15 equatorial; O19 on C18 equatorial                                       2.57
4          C1-N2-C3-C4 101°; C6-C8-C9-C10 96°; C8-C9-C10-C11 169°; C9-C10-C11-C12 67°; C14-C15-C16-N17 59°; C10 on C11 equatorial; C16 on C15 equatorial; O19 on C18 equatorial; hydrogen bond N21-H···O19 2.28 Å   5.66
5          C1-N2-C3-C4 110°; C6-C8-C9-C10 -124°; C8-C9-C10-C11 54°; C9-C10-C11-C12 52°; C14-C15-C16-N17 64°; C10 on C11 equatorial; C16 on C15 equatorial; O19 on C18 equatorial                                    9.44